# Bonds broken and formed (calculated, gas phase, 298.15 K, bond dissociation enthalpies in kcal/mol, machine-learned potential, ±0.5 kcal/mol)

COc1scnc1Cl + CCl -> CCOc1scnc1Cl + Cl: ΔH -11.2 kcal/mol
  broken: C-H in COc1scnc1Cl 98.1, C-Cl in CCl 83.6
  formed: C-C in CCOc1scnc1Cl 89.9, H-Cl in Cl 103.0